Calculated vibrations (gas phase, harmonic)

**c1cnc2cnc(OCCS[C@@H]3CN[C@H]4CC[C@H]43)cc2c1, C16H19N3OS**

Harmonic vibrations (cm^-1): 9, 19, 32, 65, 71, 84, 113, 146, 160, 171, 181, 242, 267, 296, 312, 324, 362, 400, 430, 432, 448, 476, 533, 552, 600, 631, 636, 664, 702, 706, 737, 751, 767, 774, 793, 796, 804, 832, 840, 856, 869, 897, 912, 934, 942, 954, 965, 968, 974, 992, 997, 1002, 1017, 1035, 1037, 1046, 1092, 1098, 1122, 1145, 1146, 1170, 1184, 1210, 1222, 1231, 1236, 1249, 1252, 1254, 1259, 1271, 1274, 1281, 1310, 1320, 1329, 1334, 1349, 1371, 1378, 1408, 1416, 1450, 1453, 1468, 1477, 1486, 1491, 1504, 1514, 1522, 1598, 1642, 1668, 3027, 3046, 3054, 3058, 3071, 3086, 3102, 3102, 3111, 3112, 3117, 3134, 3147, 3168, 3182, 3185, 3198, 3208, 3502
Zero-point energy: 207.8 kcal/mol
Entropy at 298.15 K (vibrations below 60 cm^-1 counted as 60): 576.1 J/(mol K)
Rotational constants (GHz): 0.521, 0.145, 0.122

**CC(=O)OCC(=O)SC[SiH3], C5H10O3SSi**

Harmonic vibrations (cm^-1): 26, 52, 57, 73, 86, 94, 134, 190, 214, 278, 311, 373, 468, 495, 510, 548, 581, 604, 620, 685, 736, 780, 817, 848, 941, 961, 964, 999, 1029, 1072, 1092, 1124, 1152, 1174, 1260, 1298, 1378, 1407, 1411, 1461, 1480, 1487, 1743, 1817, 2248, 2258, 2288, 3066, 3066, 3092, 3131, 3142, 3156, 3185
Zero-point energy: 90.7 kcal/mol
Entropy at 298.15 K (vibrations below 60 cm^-1 counted as 60): 478.2 J/(mol K)
Rotational constants (GHz): 1.540, 0.594, 0.537

**O=C(Nc1ccc(CCO)cc1)c1nnn[nH]1, C10H11N5O2**

Harmonic vibrations (cm^-1): 27, 31, 52, 73, 78, 98, 142, 190, 193, 237, 286, 315, 344, 367, 390, 418, 468, 504, 527, 580, 630, 647, 647, 683, 738, 741, 750, 794, 834, 845, 855, 885, 900, 953, 965, 993, 1007, 1038, 1052, 1071, 1077, 1092, 1093, 1138, 1194, 1204, 1211, 1226, 1237, 1254, 1275, 1341, 1346, 1365, 1368, 1387, 1424, 1448, 1479, 1484, 1515, 1546, 1566, 1604, 1648, 1665, 1753, 3009, 3044, 3099, 3110, 3168, 3182, 3185, 3249, 3569, 3652, 3814
Zero-point energy: 136.3 kcal/mol
Entropy at 298.15 K (vibrations below 60 cm^-1 counted as 60): 516.7 J/(mol K)
Rotational constants (GHz): 1.709, 0.168, 0.160